## Computed reaction enthalpies from bond strengths (gas phase, 298.15 K, bond dissociation enthalpies in kJ/mol, ±2 kJ/mol)

FC(F)C1CNCSC1 + [H][H] → C1CNCSC1 + FCF; broken C-C in FC(F)C1CNCSC1 391.2, H-H in [H][H] 435.4; formed C-H in C1CNCSC1 412.9, C-H in FCF 425.1; ΔH 826.6 - 838.0 = -11.4 kJ/mol